Computed geometry (gas phase, Å, at the energy minimum)

O=C(COC(F)(F)F)/N=C\C(F)F, C5H4F5NO2

Rotational constants (GHz): 1.201, 0.475, 0.403

17
O=C(COC(F)(F)F)/N=C\C(F)F C5H4F5NO2
O 0.9471 0.0059 -2.3795
C 0.3217 0.2646 -1.3837
C -0.8901 -0.5485 -0.9897
O -1.2029 -0.3029 0.3796
C -2.3655 -0.8302 0.7909
F -2.4120 -2.1546 0.6190
F -2.5070 -0.5663 2.0736
F -3.4135 -0.3218 0.1345
N 0.5403 1.4235 -0.6314
C 1.4520 1.5482 0.2303
C 2.4163 0.4632 0.6569
F 1.8727 -0.7581 0.4626
F 2.6626 0.6102 1.9792
H -1.7204 -0.2514 -1.6312
H -0.6564 -1.5978 -1.1527
H 1.5914 2.5070 0.7210
H 3.3638 0.5090 0.1204

O=C(COC(F)(F)F)/N=C/Cc1ccccc1, C11H10F3NO2

Rotational constants (GHz): 0.692, 0.339, 0.251

27
O=C(COC(F)(F)F)/N=C/Cc1ccccc1 C11H10F3NO2
O -1.5369 1.4578 -3.4025
C -1.7041 0.7331 -2.4522
C -2.2136 -0.6840 -2.6486
O -1.9049 -1.5603 -1.5628
C -0.7192 -2.1761 -1.6567
F -0.6616 -3.0211 -2.6908
F 0.2942 -1.3138 -1.8161
F -0.5189 -2.8612 -0.5479
N -1.6033 1.1403 -1.1190
C -0.4846 1.5836 -0.7083
C -0.2894 2.0426 0.6991
C 0.6022 1.0574 1.4220
C 1.8679 1.4219 1.8725
C 2.6882 0.4908 2.5035
C 2.2490 -0.8153 2.6828
C 0.9854 -1.1873 2.2328
C 0.1675 -0.2561 1.6060
H -1.8296 -1.0677 -3.5907
H -3.2991 -0.6494 -2.6960
H 0.3935 1.5872 -1.3588
H 0.1820 3.0262 0.6933
H -1.2627 2.1201 1.1810
H 2.2142 2.4378 1.7313
H 3.6685 0.7859 2.8498
H 2.8875 -1.5405 3.1667
H 0.6394 -2.2029 2.3627
H -0.8115 -0.5488 1.2469

O=C(COC(F)(F)F)/N=C\Oc1ccccc1, C10H8F3NO3

Rotational constants (GHz): 0.651, 0.306, 0.232

25
O=C(COC(F)(F)F)/N=C\Oc1ccccc1 C10H8F3NO3
O 2.9134 1.6825 -2.1917
C 1.8539 1.1140 -2.1512
C 1.7863 -0.3668 -2.4857
O 0.5478 -0.9191 -2.0312
C 0.3585 -2.2089 -2.3350
F 1.3074 -3.0011 -1.8283
F -0.8067 -2.5798 -1.8333
F 0.3387 -2.4272 -3.6530
N 0.6283 1.7529 -1.9539
C 0.0451 1.6696 -0.8418
O 0.6057 1.0771 0.2348
C -0.2574 0.7336 1.2683
C -1.4087 0.0042 1.0103
C -2.2304 -0.3471 2.0771
C -1.8891 0.0157 3.3746
C -0.7207 0.7341 3.6113
C 0.1039 1.1010 2.5550
H 1.8722 -0.4751 -3.5671
H 2.6257 -0.8573 -1.9991
H -0.9366 2.1021 -0.6796
H -1.6406 -0.3023 -0.0006
H -3.1303 -0.9148 1.8903
H -2.5276 -0.2647 4.1993
H -0.4520 1.0150 4.6192
H 1.0132 1.6623 2.7113

O=C(COC(F)(F)F)/N=C/c1ccccc1, C10H8F3NO2

Rotational constants (GHz): 1.719, 0.176, 0.173

24
O=C(COC(F)(F)F)/N=C/c1ccccc1 C10H8F3NO2
O -1.6521 -0.8265 -2.1093
C -1.5231 0.0996 -1.3533
C -2.6083 1.1123 -1.0537
O -3.8358 0.7880 -1.6864
C -4.6951 0.0911 -0.9312
F -5.1637 0.8157 0.0956
F -5.7153 -0.2666 -1.6827
F -4.1467 -1.0029 -0.3957
N -0.3279 0.4466 -0.6819
C 0.3934 -0.5427 -0.3081
C 1.6811 -0.3723 0.3574
C 2.3938 -1.5076 0.7441
C 3.6256 -1.3797 1.3752
C 4.1454 -0.1145 1.6209
C 3.4358 1.0236 1.2370
C 2.2081 0.8987 0.6081
H -2.7244 1.2183 0.0251
H -2.2933 2.0752 -1.4490
H 0.0571 -1.5681 -0.4809
H 1.9803 -2.4883 0.5473
H 4.1751 -2.2606 1.6732
H 5.1028 -0.0116 2.1116
H 3.8449 2.0045 1.4317
H 1.6423 1.7678 0.3050